Geometry and vibrations (calculated, gas phase, Å, at the energy minimum)

C(=C/[C@@H]1CCCC[C@H]2CS[C@@H]21)/[C@H]1CCCCCNC1, C17H29NS:

48
C(=C/[C@@H]1CCCC[C@H]2CS[C@@H]21)/[C@H]1CCCCCNC1 C17H29NS
C 0.394 -4.788 -1.675
H 0.707 -1.585 1.368
C -2.104 2.323 2.375
C 1.350 -1.775 -1.424
H 0.074 0.525 2.130
H 0.167 4.106 -1.138
H -2.479 2.679 0.288
C 1.805 -4.253 -1.908
H -0.177 3.238 2.772
H 2.528 -5.050 -1.716
H 0.976 2.164 -0.620
H -2.365 4.715 1.301
H -0.532 -3.314 0.294
C -2.110 1.869 0.918
H -1.856 -2.471 -0.464
H -2.826 1.048 0.829
C 0.216 -0.923 0.660
H 0.819 2.654 1.047
C -0.153 0.285 1.096
H -1.678 -4.311 -1.836
C -0.820 -2.778 -0.616
H -1.037 1.034 -0.691
C 3.522 -2.402 -1.268
C -0.787 1.392 0.310
H 3.902 -2.554 -2.279
C -0.737 -3.759 -1.793
N -0.325 3.781 -0.321
H -3.136 2.577 2.633
H -1.831 1.489 3.026
H -1.317 5.648 2.349
H 1.185 -1.763 -2.503
H -1.494 3.846 3.727
C -1.227 3.530 2.718
C -1.376 4.726 1.766
C 2.140 -3.041 -1.062
H 4.291 -2.649 -0.541
H 0.341 -5.234 -0.678
C 0.027 -1.491 -0.714
H 1.920 -3.974 -2.961
C -0.310 4.843 0.680
C 0.253 2.514 0.120
H -0.467 5.784 0.151
H -0.661 -3.219 -2.741
H 0.211 -5.598 -2.384
H -0.516 -0.772 -1.328
H 2.006 -3.260 0.001
H 0.671 4.909 1.175
S 2.818 -0.717 -1.075

Harmonic vibrations (cm^-1): 4, 14, 34, 55, 88, 104, 114, 169, 193, 212, 227, 247, 261, 270, 289, 300, 346, 362, 383, 394, 400, 418, 451, 473, 491, 502, 530, 543, 621, 662, 712, 721, 737, 745, 771, 790, 795, 824, 832, 865, 869, 873, 895, 923, 938, 958, 976, 977, 995, 1005, 1008, 1021, 1034, 1055, 1061, 1076, 1099, 1104, 1108, 1126, 1129, 1143, 1159, 1165, 1170, 1190, 1199, 1211, 1224, 1230, 1231, 1258, 1269, 1277, 1283, 1289, 1301, 1311, 1316, 1322, 1341, 1345, 1351, 1366, 1368, 1373, 1379, 1382, 1390, 1393, 1394, 1401, 1404, 1412, 1424, 1453, 1479, 1482, 1486, 1490, 1492, 1494, 1497, 1499, 1500, 1501, 1504, 1521, 1708, 2937, 3006, 3011, 3017, 3018, 3019, 3025, 3028, 3031, 3033, 3038, 3042, 3045, 3057, 3058, 3058, 3060, 3065, 3068, 3070, 3073, 3074, 3078, 3080, 3088, 3120, 3131, 3142, 3567
Zero-point energy: 275.3 kcal/mol
Entropy at 298.15 K (vibrations below 60 cm^-1 counted as 60): 577.6 J/(mol K)
Rotational constants (GHz): 0.720, 0.155, 0.138

C(=C\[C@@H]1CCCC[C@@H]2CS[C@H]21)/[C@H]1CCCCCNC1, C17H29NS:

48
C(=C\[C@@H]1CCCC[C@@H]2CS[C@H]21)/[C@H]1CCCCCNC1 C17H29NS
H 0.200 5.531 0.733
H -1.319 4.736 -0.758
C -0.945 0.264 0.125
C 0.783 -4.376 -0.131
H 1.038 -0.207 0.601
H 1.621 -5.068 -2.986
H -1.072 3.579 4.285
H -1.607 0.732 2.619
C 0.175 -1.872 -0.563
H 2.334 -2.117 -4.256
C -0.909 3.351 3.230
C 1.139 -1.838 -1.735
H -2.339 2.429 -0.694
H 0.407 5.022 3.063
C -0.471 4.637 2.536
C 1.981 -4.198 -2.432
H -2.263 4.382 0.676
H -0.817 -2.093 -0.971
C -0.151 4.545 1.044
H 2.844 -3.909 -0.475
H -0.641 2.539 -1.093
H 0.694 3.869 0.881
H 2.161 -1.656 -1.390
H -0.100 2.612 3.199
C 0.560 -2.970 0.438
S 0.749 -0.662 -3.095
H 0.681 -2.436 -4.845
H -0.224 -3.009 1.196
H -2.821 2.664 3.396
H -0.081 -4.684 -0.727
C 1.283 -2.185 -3.977
H 0.021 -3.354 -2.709
H 0.822 -5.061 0.718
H 2.437 -5.564 -0.842
C 1.062 -3.021 -2.709
C -1.972 1.533 1.957
H -1.268 5.372 2.669
C 0.122 -0.537 0.113
C -1.356 2.668 -0.276
H -0.004 1.829 1.167
C -1.003 1.613 0.778
H 1.474 -2.663 0.958
H 2.982 -3.979 -2.810
H -2.953 1.224 1.585
C -1.338 4.139 0.156
N -2.141 2.796 2.663
C 2.078 -4.538 -0.937
H -1.853 -0.068 -0.374

Harmonic vibrations (cm^-1): 15, 30, 39, 70, 76, 118, 130, 140, 159, 191, 224, 228, 244, 260, 290, 290, 307, 335, 352, 376, 400, 413, 444, 456, 471, 493, 503, 538, 545, 614, 705, 709, 761, 765, 781, 799, 814, 830, 859, 865, 880, 890, 916, 922, 941, 963, 982, 988, 992, 1016, 1026, 1037, 1045, 1048, 1085, 1090, 1105, 1112, 1126, 1134, 1143, 1147, 1148, 1160, 1171, 1174, 1198, 1204, 1220, 1228, 1241, 1250, 1251, 1271, 1284, 1297, 1299, 1315, 1315, 1324, 1328, 1335, 1355, 1357, 1370, 1374, 1374, 1383, 1387, 1388, 1392, 1400, 1402, 1408, 1411, 1425, 1478, 1483, 1486, 1488, 1491, 1496, 1498, 1499, 1501, 1505, 1508, 1511, 1719, 2940, 2993, 3009, 3012, 3016, 3018, 3019, 3023, 3024, 3029, 3032, 3036, 3039, 3044, 3048, 3055, 3059, 3061, 3062, 3064, 3068, 3071, 3073, 3082, 3108, 3110, 3116, 3134, 3560
Zero-point energy: 274.8 kcal/mol
Entropy at 298.15 K (vibrations below 60 cm^-1 counted as 60): 585.3 J/(mol K)
Rotational constants (GHz): 0.700, 0.141, 0.125

C[Si](C)(C)[C@@]12OCCC[C@@]1(NO)[C@H](CN)CCC[C@H]2C(F)(F)F, C15H29F3N2O2Si:

52
C[Si](C)(C)[C@@]12OCCC[C@@]1(NO)[C@H](CN)CCC[C@H]2C(F)(F)F C15H29F3N2O2Si
C -1.665 -1.342 -0.383
Si 1.640 -0.683 -1.055
H -0.923 -2.134 -0.418
C 0.003 2.216 2.099
H 0.125 0.558 3.463
H 1.804 1.428 1.205
H -0.361 -1.239 -2.842
H 0.628 -0.596 1.467
H 2.809 -0.662 1.176
F 2.656 2.337 -1.246
H 3.481 0.584 0.114
C -0.476 0.851 2.595
C -2.223 -1.102 -1.776
H -2.411 -0.864 3.716
O -0.600 0.663 -2.057
H -2.572 -2.041 -2.210
C -1.149 -0.502 -2.651
O -3.338 0.452 0.742
H -1.500 0.972 2.950
C 0.055 0.479 -0.782
N -2.394 -1.313 2.810
C -0.424 -0.340 1.627
C 1.040 2.171 0.987
C 0.445 1.944 -0.415
H 1.551 3.133 0.971
H -0.993 -2.432 1.747
N -2.063 0.997 0.340
H -2.272 1.296 -0.609
H -2.468 -1.679 0.267
C 2.288 -0.374 -2.783
C -1.006 -1.546 2.377
H -3.081 -0.431 -1.721
H 3.845 -1.114 -0.166
H -0.480 2.520 -0.477
C -1.039 -0.069 0.222
C 3.061 -0.417 0.144
H 1.495 -0.223 -3.513
H -1.538 -0.175 -3.614
H -3.140 -0.029 1.568
F 1.286 3.995 -1.168
H 2.876 -1.242 -3.091
H 0.634 -2.940 -1.633
C 1.358 2.670 -1.403
H 1.022 -2.840 0.090
H -0.851 2.796 1.755
H -0.349 -1.755 3.227
C 1.339 -2.536 -0.908
H 0.435 2.752 2.946
H 2.935 0.499 -2.817
F 1.078 2.506 -2.690
H 2.308 -3.007 -1.095
H -2.880 -2.193 2.919

Harmonic vibrations (cm^-1): 62, 67, 78, 90, 109, 116, 133, 140, 157, 174, 183, 188, 206, 208, 216, 220, 236, 239, 251, 253, 260, 275, 278, 293, 304, 311, 327, 337, 345, 355, 374, 408, 425, 451, 466, 498, 521, 559, 565, 577, 598, 631, 654, 668, 683, 685, 703, 704, 716, 750, 780, 785, 803, 837, 859, 861, 869, 874, 880, 886, 898, 919, 933, 949, 963, 970, 986, 998, 1008, 1035, 1044, 1061, 1095, 1108, 1117, 1134, 1143, 1146, 1159, 1169, 1176, 1206, 1219, 1236, 1255, 1268, 1279, 1288, 1290, 1294, 1301, 1316, 1321, 1333, 1337, 1343, 1374, 1376, 1385, 1395, 1398, 1408, 1412, 1417, 1419, 1427, 1459, 1466, 1468, 1473, 1480, 1485, 1486, 1492, 1499, 1504, 1505, 1514, 1522, 1592, 1659, 3007, 3009, 3014, 3020, 3026, 3036, 3039, 3044, 3044, 3072, 3078, 3080, 3089, 3094, 3098, 3101, 3107, 3108, 3116, 3123, 3124, 3130, 3149, 3155, 3160, 3478, 3511, 3523, 3594
Zero-point energy: 279.5 kcal/mol
Entropy at 298.15 K (vibrations below 60 cm^-1 counted as 60): 667.6 J/(mol K)
Rotational constants (GHz): 0.341, 0.225, 0.203

C[Si](C)(C)[C@@]12OCCC[C@]1(NO)[C@@H](CN)CCC[C@H]2C(F)(F)F, C15H29F3N2O2Si:

52
C[Si](C)(C)[C@@]12OCCC[C@]1(NO)[C@@H](CN)CCC[C@H]2C(F)(F)F C15H29F3N2O2Si
C 2.509 1.397 1.348
H 3.077 2.329 1.346
N 3.131 -0.557 -2.510
H 3.422 -1.146 -3.278
C 1.035 1.694 1.571
C -0.330 -2.683 -1.037
H 3.678 -1.746 -0.828
H 1.919 -1.253 0.567
H -2.236 -2.139 -0.203
H -3.336 0.362 2.469
F -1.198 -0.593 3.448
H 2.872 0.813 2.199
H -3.144 2.895 0.300
H 0.931 2.338 2.443
C -3.468 -0.028 1.465
C 0.483 -0.264 -0.704
H 0.579 -1.409 -2.535
H 3.856 0.340 0.090
H -0.531 1.329 -1.447
H -3.431 -1.115 1.522
C -1.254 -2.485 0.139
H -3.221 -0.709 -1.644
H 1.000 -0.391 2.056
F 0.391 0.684 4.110
O 0.817 0.998 -2.737
O -0.680 -1.563 1.043
H 0.595 -3.139 -0.678
C -2.983 0.336 -1.452
C 2.809 0.658 0.049
C 0.270 0.381 1.802
H -1.686 2.870 1.286
C -0.473 -0.214 0.573
C -2.122 2.511 0.359
H 1.704 0.581 -2.734
H -1.565 2.949 -0.470
H -1.019 -0.954 -2.073
C 1.968 -0.587 -0.300
N 0.443 1.071 -1.342
H -3.927 0.889 -1.452
F -1.343 1.531 3.162
C -0.078 -1.327 -1.675
H 2.721 1.366 -0.775
H -2.395 0.708 -2.292
C 2.783 -1.376 -1.338
Si -2.223 0.643 0.244
H 2.241 -2.249 -1.690
H -0.776 -3.366 -1.763
H 0.629 2.231 0.718
H 3.914 0.046 -2.296
H -4.463 0.259 1.118
H -1.400 -3.399 0.713
C -0.496 0.486 3.114

Harmonic vibrations (cm^-1): 64, 78, 83, 104, 110, 114, 129, 147, 153, 162, 165, 169, 182, 201, 204, 216, 230, 234, 245, 253, 264, 277, 281, 286, 300, 319, 327, 337, 351, 367, 383, 419, 444, 460, 472, 503, 506, 537, 545, 577, 607, 631, 659, 680, 685, 705, 707, 713, 730, 735, 781, 786, 819, 842, 862, 866, 871, 873, 876, 890, 897, 918, 930, 946, 954, 973, 984, 998, 1016, 1033, 1042, 1056, 1083, 1110, 1117, 1126, 1135, 1139, 1153, 1170, 1182, 1205, 1208, 1231, 1253, 1263, 1275, 1294, 1298, 1301, 1306, 1314, 1318, 1327, 1330, 1354, 1369, 1377, 1389, 1392, 1404, 1408, 1411, 1423, 1429, 1440, 1457, 1463, 1467, 1471, 1478, 1483, 1485, 1487, 1498, 1501, 1506, 1514, 1534, 1606, 1655, 3004, 3009, 3010, 3020, 3021, 3030, 3033, 3036, 3038, 3056, 3063, 3080, 3080, 3095, 3096, 3100, 3101, 3107, 3116, 3121, 3129, 3138, 3142, 3158, 3161, 3432, 3511, 3518, 3593
Zero-point energy: 279.3 kcal/mol
Entropy at 298.15 K (vibrations below 60 cm^-1 counted as 60): 667.9 J/(mol K)
Rotational constants (GHz): 0.339, 0.231, 0.194